Calculated geometry and vibrations of C/C(=C\c1ccc(C)cc1)c1ccccc1, C16H16 (isolated molecules, Å, at the energy minimum):

32
C/C(=C\c1ccc(C)cc1)c1ccccc1
C 1.242 1.485 0.751
C 1.188 0.087 0.199
C 0.052 -0.519 -0.198
C -1.315 0.019 -0.199
C -1.629 1.338 -0.537
C -2.948 1.779 -0.542
C -3.998 0.925 -0.215
C -5.420 1.408 -0.193
C -3.689 -0.400 0.100
C -2.376 -0.845 0.099
C 2.476 -0.642 0.114
C 2.552 -2.025 0.307
C 3.764 -2.696 0.207
C 4.931 -1.997 -0.082
C 4.875 -0.620 -0.262
C 3.661 0.051 -0.157
H 1.973 1.540 1.556
H 0.273 1.792 1.137
H 1.542 2.209 -0.010
H 0.131 -1.541 -0.553
H -0.844 2.019 -0.832
H -3.164 2.803 -0.818
H -5.524 2.346 -0.736
H -5.757 1.576 0.831
H -6.090 0.678 -0.643
H -4.487 -1.090 0.342
H -2.161 -1.879 0.338
H 1.658 -2.576 0.564
H 3.799 -3.764 0.370
H 5.875 -2.519 -0.156
H 5.775 -0.065 -0.483
H 3.635 1.122 -0.301

Frequencies (harmonic, cm-1): 25, 36, 44, 62, 88, 124, 184, 208, 243, 260, 316, 350, 354, 412, 416, 440, 463, 511, 525, 557, 625, 629, 652, 708, 724, 766, 774, 785, 830, 852, 854, 859, 898, 933, 968, 986, 988, 991, 1004, 1008, 1017, 1040, 1048, 1060, 1064, 1092, 1107, 1133, 1173, 1203, 1205, 1228, 1248, 1289, 1310, 1323, 1343, 1356, 1380, 1417, 1418, 1438, 1479, 1495, 1498, 1500, 1502, 1532, 1552, 1612, 1623, 1649, 1662, 1686, 3030, 3038, 3095, 3103, 3127, 3137, 3149, 3165, 3172, 3178, 3182, 3184, 3193, 3199, 3202, 3208
Zero-point energy: 169.4 kcal/mol
Entropy at 298.15 K (vibrations below 60 cm^-1 counted as 60): 505.5 J/(mol K)
Rotational constants (GHz): 1.941, 0.207, 0.190